# Conformers of Nc1ccc([C@H]2C(=O)N[C@@H]2CCl)cc1, calculated (isolated molecules, atoms numbered as in the SMILES, hydrogens last, ±0.1 kcal/mol)

conformer	shape	relative energy (kcal/mol)
1	H15-N1-C2-C3 157°; C4-C5-C6-C7 -38°; N9-C10-C11-Cl12 68°	0.00
2	H15-N1-C2-C3 -156°; C4-C5-C6-C7 154°; N9-C10-C11-Cl12 68°	0.01
3	H15-N1-C2-C3 27°; C4-C5-C6-C7 -142°; N9-C10-C11-Cl12 68°	0.25
4	H15-N1-C2-C3 26°; C4-C5-C6-C7 0°; N9-C10-C11-Cl12 -173°	0.51